# Conformers, computed (gas phase, atoms numbered as in the SMILES, hydrogens last, machine-learned potential, ±0.1 kcal/mol)

## FC(F)(F)O[C@@H]1N[C@@H]1Oc1ccccc1

conformer  shape                                                                        energy above the lowest (kcal/mol)
1          F1-C2-O5-C6 -176°; C2-O5-C6-N7 168°; N7-C8-O9-C10 82°; C8-O9-C10-C11 -9°     0.00
2          F1-C2-O5-C6 -56°; C2-O5-C6-N7 -178°; N7-C8-O9-C10 -167°; C8-O9-C10-C11 9°    1.01
3          F1-C2-O5-C6 64°; C2-O5-C6-N7 -165°; N7-C8-O9-C10 -162°; C8-O9-C10-C11 -173°  1.05
4          F1-C2-O5-C6 -58°; C2-O5-C6-N7 -175°; N7-C8-O9-C10 -169°; C8-O9-C10-C11 11°   1.10

## O=C(O)CO[SiH2]B(O)O

conformer  shape                                                                                                                          energy above the lowest (kcal/mol)
1          O1-C2-O3-H10 -1°; O1-C2-C4-O5 -10°; C2-C4-O5-Si6 89°; C4-O5-Si6-B7 -106°; O5-Si6-B7-O8 25°; hydrogen bond O8-H···O1 1.87 Å     0.00
2          O1-C2-O3-H10 180°; O1-C2-C4-O5 176°; C2-C4-O5-Si6 -178°; C4-O5-Si6-B7 72°; O5-Si6-B7-O8 -160°; hydrogen bond O3-H···O5 1.92 Å  5.71
3          O1-C2-O3-H10 0°; O1-C2-C4-O5 161°; C2-C4-O5-Si6 86°; C4-O5-Si6-B7 147°; O5-Si6-B7-O8 -15°                                      10.14

## C=C(/C=C/CC)CF

conformer  shape                                                energy above the lowest (kcal/mol)
1          C1-C2-C3-C4 180°; C3-C4-C5-C6 118°; C1-C2-C7-F8 0°   0.00
2          C1-C2-C3-C4 180°; C3-C4-C5-C6 0°; C1-C2-C7-F8 0°     0.18
3          C1-C2-C3-C4 40°; C3-C4-C5-C6 120°; C1-C2-C7-F8 4°    2.42
4          C1-C2-C3-C4 -40°; C3-C4-C5-C6 117°; C1-C2-C7-F8 -5°  2.42
5          C1-C2-C3-C4 40°; C3-C4-C5-C6 2°; C1-C2-C7-F8 5°      2.52